# Reaction energies, computed (gas phase, 298.15 K, ±0.02 eV)

| reaction | type | heat of reaction (eV) |
| --- | --- | --- |
| C#CCCC(C)O + C ⇌ C#CCC + CC(C)O | exchange of groups with methane | 0.144 |
| C#CCCC(C)O + ClCl ⇌ C#CC(Cl)CC(C)O + Cl | chlorination of a saturated carbon | -1.181 |
| C#CCCC(C)O + ClCl ⇌ C#CCCC(O)CCl + Cl | chlorination of a saturated carbon | -1.274 |
| C#CCCC(C)O + [H][H] ⇌ C=CCCC(C)O | hydrogenation of the C#C bond to C=C | -1.712 |